Reaction energies (computed, isolated molecules, 298.15 K, from a machine-learned potential, ±3 kJ/mol):

| reaction | heat of reaction (kJ/mol) | ΔG (kJ/mol) |
| --- | --- | --- |
| CC(C)(C)C1CCC(C2CC2)C1 + hydrogen, [H][H] -> CC(C)C1CCC(C(C)(C)C)C1 | -156 | -122 |
| CC(C)(C)C1CCC(C2CC2)C1 + methane, C -> ethane, CC + CC(C)C1CCC(C2CC2)C1 | 17 | 9 |
| CC(C)(C)C1CCC(C2CC2)C1 + hydrogen, [H][H] -> CCCC1CCC(C(C)(C)C)C1 | -149 | -118 |
| CC(C)(C)C1CCC(C2CC2)C1 + methane, C -> isobutane, CC(C)C + CC1CCC(C2CC2)C1 | 17 | 6 |
| CC(C)(C)C1CCC(C2CC2)C1 + chlorine, ClCl -> CC(C)(C)C1CCC(C2CC2Cl)C1 + hydrogen chloride, Cl | -119 | -119 |
| CC(C)(C)C1CCC(C2CC2)C1 + chlorine, ClCl -> CC(C)(C)C1CCC(C2(Cl)CC2)C1 + hydrogen chloride, Cl | -129 | -125 |